Distorted molecules: calculated positions (pm) and forces (nN, ±0.014); atoms in the order of the SMILES, hydrogens last

C=C[C@@H](CCl)OC/C=C\c1cccs1:

Energy above the relaxed shape: 1137 zJ

{"atoms": ["C", "C", "C", "C", "Cl", "O", "C", "C", "C", "C", "C", "C", "C", "S", "H", "H", "H", "H", "H", "H", "H", "H", "H", "H", "H", "H", "H"],
 "positions": [[213.6, 314.8, -106.6], [114.3, 281.7, -10.8], [95.0, 177.6, 52.6], [94.5, 190.6, 202.7], [101.6, 37.5, 286.7], [-30.6, 104.3, 11.8], [-46.8, 53.6, -113.4], [-191.8, 17.0, -144.9], [-223.5, -118.2, -116.9], [-150.5, -220.3, -53.8], [-52.4, -225.6, 64.0], [-9.1, -350.9, 94.4], [-83.3, -443.0, 22.6], [-179.6, -398.0, -91.8], [286.6, 247.9, -124.6], [235.1, 424.8, -132.6], [35.1, 372.2, 1.8], [161.7, 102.2, 25.1], [9.8, 238.6, 242.0], [191.7, 238.3, 218.6], [-19.3, 109.8, -171.7], [29.7, -27.7, -110.1], [-259.2, 78.9, -177.3], [-318.4, -146.8, -140.0], [-27.4, -129.5, 97.4], [48.8, -355.2, 168.5], [-48.4, -551.3, 30.6]],
 "forces": [[-5.706, 4.674, 5.357], [2.99, 26.124, -15.475], [-6.455, -21.182, 8.361], [2.477, -0.657, -1.104], [0.073, -1.277, 0.359], [-2.132, 3.916, 6.827], [-5.881, -16.223, 13.662], [8.235, -11.881, 5.831], [1.751, 6.566, -0.83], [4.87, -4.901, 5.151], [-5.704, 2.833, -8.49], [-8.549, 1.768, -7.875], [8.221, -7.694, 5.932], [-4.187, 6.239, -4.212], [3.881, -3.628, -1.324], [-1.327, -3.24, 0.112], [2.848, -3.29, 0.061], [3.213, -1.928, 0.001], [-1.314, 1.784, 0.374], [-0.809, 0.57, 1.047], [8.102, 17.055, -17.755], [-1.788, -0.955, -1.727], [-5.45, 5.495, -3.011], [-4.264, -1.159, -1.424], [1.038, 1.462, 1.572], [7.551, -2.657, 8.931], [-1.684, 2.187, -0.355]]}

CC(=O)CCC(=O)Br:

Energy above the relaxed shape: 333 zJ

{"atoms": ["C", "C", "O", "C", "C", "C", "O", "Br", "H", "H", "H", "H", "H", "H", "H"],
 "positions": [[-9.3, 133.7, -204.7], [50.2, 31.4, -93.5], [121.9, -70.3, -111.0], [15.2, 64.5, 59.1], [9.6, -58.7, 135.7], [-76.4, -173.3, 104.1], [-158.2, -170.1, 12.9], [-46.4, -335.8, 211.6], [11.8, 231.0, -154.9], [-103.8, 114.7, -211.3], [56.3, 120.2, -283.1], [65.1, 145.2, 84.3], [-98.7, 86.5, 52.3], [-7.6, -49.5, 248.4], [117.8, -90.2, 129.7]],
 "forces": [[10.584, 0.187, 7.88], [1.747, -2.716, 1.168], [-3.28, 4.96, -0.808], [-11.426, -4.859, -8.139], [6.553, -2.17, 6.746], [-3.431, 0.318, -5.858], [2.493, -0.898, 3.727], [-0.201, 1.059, -0.473], [-0.757, -0.633, -0.984], [-8.886, -1.599, -1.515], [0.99, -0.251, -3.502], [4.093, 5.697, 3.273], [2.596, 1.306, -0.266], [0.559, 0.796, -2.036], [-1.636, -1.199, 0.782]]}

C=C[C@@H]1CC[C@@H](B(O)O)C1:

Energy above the relaxed shape: 83 zJ

{"atoms": ["C", "C", "C", "C", "C", "C", "B", "O", "O", "C", "H", "H", "H", "H", "H", "H", "H", "H", "H", "H", "H", "H", "H"],
 "positions": [[62.5, -337.5, -46.3], [54.4, -204.6, -51.6], [-55.1, -124.1, 11.2], [-128.8, -37.9, -92.2], [-36.6, 83.1, -115.3], [49.6, 96.4, 13.0], [51.0, 235.0, 87.9], [126.8, 255.7, 204.9], [-20.5, 345.5, 50.6], [0.0, -17.1, 106.2], [143.7, -391.0, -93.4], [-12.2, -396.2, 5.5], [131.5, -149.5, -104.6], [-123.5, -192.0, 62.4], [-223.2, -4.8, -48.6], [-151.7, -92.0, -184.0], [27.1, 66.9, -202.2], [-96.0, 171.9, -137.9], [153.6, 74.1, -12.5], [120.8, 332.5, 239.9], [-71.1, 331.8, -29.5], [78.7, -54.0, 171.6], [-81.6, 18.4, 169.8]],
 "forces": [[0.059, -0.009, -0.031], [-0.02, -0.014, 0.027], [0.01, -0.014, -0.033], [0.004, -0.021, -0.012], [-0.027, 0.096, -0.009], [0.309, 0.083, 0.426], [0.997, 1.508, 2.235], [0.176, -14.416, -7.862], [-0.174, -0.198, -0.361], [0.032, -0.037, 0.061], [-0.031, 0.016, 0.016], [-0.023, -0.012, 0.019], [0.019, 0.022, -0.021], [-0.008, -0.004, 0.012], [-0.013, 0.014, -0.002], [0.017, 0.019, 0.023], [0.006, 0.006, 0.033], [-0.005, 0.001, 0.0], [0.001, -0.016, -0.003], [-1.273, 12.929, 5.516], [-0.028, 0.029, -0.023], [-0.015, 0.013, -0.009], [-0.011, 0.005, 0.003]]}

C/N=C(\CC1CC1)S(C)(=O)=O:

Energy above the relaxed shape: 294 zJ

{"atoms": ["C", "N", "C", "C", "C", "C", "C", "S", "C", "O", "O", "H", "H", "H", "H", "H", "H", "H", "H", "H", "H", "H", "H", "H"],
 "positions": [[-248.2, 2.5, -81.4], [-121.3, 63.8, -116.5], [-29.4, 71.5, -30.0], [-25.0, 23.5, 113.1], [-18.1, -127.2, 122.5], [51.6, -189.0, 240.5], [114.3, -195.5, 104.0], [121.5, 169.0, -73.6], [97.0, 188.2, -253.3], [229.0, 60.5, -68.6], [126.5, 278.0, -10.1], [-327.9, 66.6, -118.2], [-262.1, -14.6, 25.5], [-255.9, -92.8, -133.7], [-112.6, 61.7, 165.8], [62.5, 66.9, 161.7], [-104.9, -179.9, 85.2], [10.2, -279.7, 281.7], [95.5, -121.9, 312.8], [115.2, -290.8, 53.4], [199.3, -132.0, 83.8], [11.6, 253.8, -265.5], [82.9, 94.9, -306.8], [189.1, 237.2, -283.7]],
 "forces": [[0.136, -0.366, -0.094], [0.379, 0.445, 0.215], [0.548, 1.532, 0.518], [-0.172, -0.247, -0.15], [0.09, 0.022, 0.086], [-0.027, -0.017, 0.02], [0.047, 0.055, 0.009], [0.772, -34.609, -18.829], [0.261, 1.329, 1.661], [-3.681, 5.324, 0.906], [1.754, 26.527, 15.51], [0.017, 0.025, -0.017], [0.007, 0.001, -0.011], [-0.074, -0.036, 0.022], [-0.042, -0.025, 0.044], [0.061, -0.063, 0.052], [-0.008, 0.022, -0.003], [-0.006, -0.005, 0.029], [-0.008, -0.018, -0.024], [-0.022, -0.003, -0.002], [-0.044, -0.008, -0.023], [-0.066, 0.137, -0.37], [0.074, -0.126, 0.726], [0.004, 0.107, -0.276]]}

O=C(CC1CCC1)/N=C/CCO:

Energy above the relaxed shape: 350 zJ

{"atoms": ["O", "C", "C", "C", "C", "C", "C", "N", "C", "C", "C", "O", "H", "H", "H", "H", "H", "H", "H", "H", "H", "H", "H", "H", "H", "H", "H"],
 "positions": [[44.5, -46.5, 178.9], [-10.2, -19.8, 76.5], [1.1, 98.7, -2.2], [97.0, 200.2, 59.8], [250.0, 158.2, 37.6], [283.6, 306.6, 5.7], [128.3, 315.1, -30.9], [-106.4, -110.5, 30.5], [-75.6, -240.8, 25.6], [-174.8, -341.9, -23.4], [-304.0, -302.0, -52.0], [-304.4, -215.9, -160.5], [17.5, 77.8, -105.4], [-110.9, 145.6, -0.4], [90.5, 218.6, 155.8], [294.0, 104.3, 117.1], [266.1, 94.1, -56.9], [357.1, 333.3, -75.7], [309.2, 360.6, 98.7], [78.5, 415.7, 1.1], [103.8, 304.6, -138.3], [28.6, -265.2, 68.4], [-120.8, -398.7, -106.3], [-172.1, -428.9, 56.3], [-366.2, -384.8, -90.1], [-352.5, -260.2, 39.0], [-254.9, -130.5, -129.7]],
 "forces": [[2.481, 0.767, 2.764], [-1.751, -4.153, 0.591], [-4.275, 5.986, 1.9], [3.757, -5.18, -10.783], [-0.615, -0.98, -3.03], [-0.9, -0.18, -1.173], [-0.182, 7.052, 1.352], [-1.157, -5.964, -2.733], [0.777, 5.986, 1.886], [10.118, -7.278, 3.653], [-7.207, 1.021, -1.064], [1.594, 5.916, -0.199], [0.678, -0.172, -1.193], [3.71, -1.637, -0.186], [-1.755, 1.783, 7.449], [1.191, -0.39, 1.509], [-0.91, 1.5, 2.056], [-1.205, -0.805, 1.56], [-0.489, -0.09, -0.907], [1.21, -2.464, -1.056], [0.568, -0.698, 0.982], [-2.503, -0.374, -1.502], [-1.319, 1.424, 0.784], [-0.345, 2.575, -1.674], [0.424, 0.017, 1.074], [0.116, -0.083, -0.852], [-2.009, -3.581, -1.212]]}

C[C@@](N)(O)CF:

Energy above the relaxed shape: 31 zJ

{"atoms": ["C", "C", "N", "O", "C", "F", "H", "H", "H", "H", "H", "H", "H", "H"],
 "positions": [[-130.3, -59.0, -30.0], [8.9, -15.4, -14.7], [72.8, -88.9, 94.5], [75.4, -32.2, -133.6], [8.4, 136.2, 27.5], [141.4, 177.1, 36.1], [-128.6, -168.8, -57.4], [-178.6, -9.2, -111.7], [-188.6, -52.1, 61.1], [165.6, -49.2, 114.9], [83.3, -184.8, 68.9], [161.9, 11.0, -127.9], [-38.6, 150.5, 125.2], [-37.6, 192.4, -52.5]],
 "forces": [[-1.348, -3.929, -0.83], [1.49, 2.434, 4.044], [0.238, 1.744, 0.609], [1.04, 0.282, -2.417], [0.652, -2.205, -0.504], [-0.01, 0.154, 0.106], [-0.13, 1.672, 0.387], [-0.473, 0.636, -0.559], [0.121, 0.406, 0.176], [-1.034, -0.562, -0.354], [0.239, -0.831, -0.304], [-0.555, -0.242, 0.111], [0.098, -0.014, -0.46], [-0.325, 0.454, -0.005]]}

CN(C)[C@@H]1C(=O)NC(=O)[C@@H]1N:

Energy above the relaxed shape: 68 zJ

{"atoms": ["C", "N", "C", "C", "C", "O", "N", "C", "O", "C", "N", "H", "H", "H", "H", "H", "H", "H", "H", "H", "H", "H"],
 "positions": [[-106.3, 63.6, 108.6], [26.8, 4.3, 111.2], [115.1, 81.4, 197.9], [85.2, -17.4, -20.4], [67.3, 104.8, -111.5], [122.9, 211.5, -103.2], [-33.9, 74.4, -201.3], [-83.8, -54.3, -187.3], [-184.2, -96.8, -238.2], [15.4, -129.5, -99.1], [-36.8, -236.8, -19.1], [-145.4, 64.5, 210.1], [-173.8, 4.1, 47.3], [-106.5, 166.9, 71.0], [130.1, 184.0, 162.5], [71.5, 84.8, 297.6], [211.9, 32.1, 204.2], [191.2, -37.4, -6.4], [-75.0, 143.4, -262.3], [89.0, -168.7, -170.3], [-62.9, -201.4, 72.1], [-108.2, -272.5, -58.3]],
 "forces": [[0.044, -0.002, -0.02], [-0.025, 0.012, 0.051], [0.0, 0.02, -0.001], [0.048, -0.019, -0.02], [0.022, 0.068, -0.031], [-0.037, -0.085, -0.005], [0.005, 0.067, 0.0], [0.018, -0.034, 0.054], [-0.061, -0.015, -0.041], [0.242, 0.074, 0.048], [9.666, 5.324, 5.568], [-0.012, 0.006, 0.02], [-0.019, -0.003, -0.009], [-0.011, -0.004, 0.001], [-0.003, -0.008, 0.001], [0.0, -0.008, -0.006], [0.002, -0.006, -0.006], [-0.022, 0.006, -0.005], [0.021, -0.038, 0.028], [-0.018, 0.026, 0.017], [0.24, 0.008, 0.011], [-10.103, -5.392, -5.651]]}

C=C[C@@H](Cc1ccccc1)N/C=C\C(N)=O:

Energy above the relaxed shape: 48 zJ

{"atoms": ["C", "C", "C", "C", "C", "C", "C", "C", "C", "C", "N", "C", "C", "C", "N", "O", "H", "H", "H", "H", "H", "H", "H", "H", "H", "H", "H", "H", "H", "H", "H", "H"],
 "positions": [[-78.3, 59.0, -291.2], [-168.5, 15.3, -203.5], [-174.3, 52.3, -58.1], [-188.3, -73.4, 31.1], [-69.9, -165.5, 22.3], [45.2, -140.2, 97.1], [157.0, -222.1, 85.2], [154.8, -331.0, -1.1], [40.2, -364.5, -81.0], [-70.9, -275.1, -64.0], [-61.8, 133.8, -19.3], [-71.5, 226.0, 78.4], [32.4, 285.2, 143.3], [170.2, 248.7, 115.0], [266.0, 311.8, 189.7], [202.3, 163.5, 31.9], [-81.7, 26.7, -394.2], [0.2, 127.4, -262.5], [-245.7, -53.5, -236.2], [-264.3, 112.6, -42.0], [-279.2, -126.3, 1.7], [-201.8, -39.5, 133.9], [47.8, -55.5, 164.4], [245.6, -200.2, 143.0], [241.6, -394.8, -10.2], [37.7, -442.4, -142.6], [-159.7, -296.1, -122.2], [32.7, 100.6, -36.3], [-172.8, 255.0, 104.0], [10.6, 360.7, 217.3], [243.1, 395.0, 240.5], [361.0, 299.5, 159.8]],
 "forces": [[-0.05, -0.021, 0.042], [0.036, 0.019, -0.038], [-0.026, -0.036, -0.007], [-0.014, -0.028, -0.086], [0.327, -0.323, -0.087], [-0.015, -0.011, -0.004], [-0.384, -0.167, -0.316], [-1.335, -1.575, -1.855], [0.251, 8.938, 7.06], [1.293, -2.229, -1.107], [0.021, 0.033, 0.027], [0.055, -0.007, -0.004], [0.002, -0.026, -0.034], [-0.01, 0.006, 0.021], [0.0, -0.043, -0.035], [-0.002, 0.017, 0.013], [0.003, -0.01, -0.014], [0.028, 0.022, 0.01], [-0.011, -0.007, 0.007], [-0.005, 0.004, 0.009], [0.005, -0.003, -0.001], [0.004, -0.007, 0.024], [0.008, 0.023, 0.021], [0.023, -0.058, -0.04], [0.206, 0.077, 0.157], [-0.149, -4.802, -3.798], [-0.227, 0.176, 0.023], [-0.004, 0.001, -0.012], [-0.024, 0.005, 0.007], [0.004, -0.005, 0.003], [-0.001, 0.026, 0.009], [-0.011, 0.011, 0.008]]}